Geometry (calculated, isolated molecules, Å, at the energy minimum)

**C=C/C=C(/CCl)C(=O)P(C)C, C8H12ClOP**

Rotational constants (GHz): 0.785, 0.733, 0.484

23
C=C/C=C(/CCl)C(=O)P(C)C
C 1.812 -1.565 -2.635
C 1.419 -1.085 -1.448
C 1.324 0.342 -1.198
C 0.892 0.962 -0.083
C 0.940 2.449 0.018
Cl -0.729 3.128 0.004
C 0.385 0.293 1.161
O 0.705 0.750 2.244
P -0.733 -1.185 1.078
C -1.906 -0.623 -0.222
C -1.687 -0.843 2.600
H 2.071 -0.900 -3.449
H 1.885 -2.627 -2.815
H 1.170 -1.772 -0.650
H 1.676 0.975 -2.008
H 1.379 2.760 0.960
H 1.464 2.895 -0.820
H -1.431 -0.679 -1.200
H -2.757 -1.303 -0.219
H -2.256 0.394 -0.050
H -2.486 -1.578 2.680
H -2.108 0.161 2.595
H -1.028 -0.946 3.458

**C=C/C=C(\CCl)C(=O)P(C)C, C8H12ClOP**

Rotational constants (GHz): 0.953, 0.566, 0.432

23
C=C/C=C(\CCl)C(=O)P(C)C
C 2.803 -0.782 2.450
C 1.796 0.058 2.175
C 1.179 0.112 0.865
C 0.188 0.948 0.493
C -0.399 1.988 1.386
Cl -1.792 1.309 2.300
C -0.382 0.883 -0.883
O -0.986 1.834 -1.346
P -0.137 -0.682 -1.872
C -1.265 -0.275 -3.249
C -1.217 -1.778 -0.858
H 3.198 -1.445 1.691
H 3.249 -0.824 3.432
H 1.411 0.702 2.955
H 1.564 -0.586 0.128
H -0.790 2.809 0.796
H 0.306 2.356 2.123
H -0.811 0.494 -3.871
H -2.224 0.091 -2.887
H -1.409 -1.169 -3.853
H -2.196 -1.334 -0.679
H -1.344 -2.719 -1.392
H -0.742 -1.990 0.098